Conformers (calculated, isolated molecules, atoms numbered as in the SMILES, hydrogens last, machine-learned potential, ±0.1 kcal/mol)

C[Si](C)(C)[C@H](O)CCC(=O)O

{"conformer": "1", "shape": "C1-Si2-C5-O6 -59°; Si2-C5-O6-H22 -81°; Si2-C5-C7-C8 172°; C5-C7-C8-C9 -80°; C7-C8-C9-O10 -10°; hydrogen bond O6-H···O10 2.18 Å", "delta_e_kcal_per_mol": 0.00}
{"conformer": "2", "shape": "C1-Si2-C5-O6 46°; Si2-C5-O6-H22 166°; Si2-C5-C7-C8 60°; C5-C7-C8-C9 169°; C7-C8-C9-O10 -6°", "delta_e_kcal_per_mol": 1.54}
{"conformer": "3", "shape": "C1-Si2-C5-O6 49°; Si2-C5-O6-H22 -65°; Si2-C5-C7-C8 58°; C5-C7-C8-C9 69°; C7-C8-C9-O10 -82°; hydrogen bond O6-H···O10 2.02 Å", "delta_e_kcal_per_mol": 1.78}
{"conformer": "4", "shape": "C1-Si2-C5-O6 -173°; Si2-C5-O6-H22 68°; Si2-C5-C7-C8 -177°; C5-C7-C8-C9 62°; C7-C8-C9-O10 -126°", "delta_e_kcal_per_mol": 1.86}
{"conformer": "5", "shape": "C1-Si2-C5-O6 64°; Si2-C5-O6-H22 79°; Si2-C5-C7-C8 -175°; C5-C7-C8-C9 66°; C7-C8-C9-O10 -102°", "delta_e_kcal_per_mol": 1.87}

C[Si](C)(C)[C@H](O)CF

{"conformer": "1", "shape": "C1-Si2-C5-O6 -56°; Si2-C5-O6-H19 -177°; Si2-C5-C7-F8 -180°", "delta_e_kcal_per_mol": 0.00}
{"conformer": "2", "shape": "C1-Si2-C5-O6 -72°; Si2-C5-O6-H19 -64°; Si2-C5-C7-F8 55°", "delta_e_kcal_per_mol": 0.94}
{"conformer": "3", "shape": "C1-Si2-C5-O6 175°; Si2-C5-O6-H19 50°; Si2-C5-C7-F8 46°", "delta_e_kcal_per_mol": 2.83}
{"conformer": "4", "shape": "C1-Si2-C5-O6 -179°; Si2-C5-O6-H19 -50°; Si2-C5-C7-F8 -60°", "delta_e_kcal_per_mol": 3.79}

C[Si](C)(C)[C@H](O)C[SiH3]

{"conformer": "1", "shape": "C1-Si2-C5-O6 -175°; Si2-C5-O6-H19 178°; Si2-C5-C7-Si8 -173°", "delta_e_kcal_per_mol": 0.00}
{"conformer": "2", "shape": "C1-Si2-C5-O6 -62°; Si2-C5-O6-H19 -62°; Si2-C5-C7-Si8 170°", "delta_e_kcal_per_mol": 0.16}
{"conformer": "3", "shape": "C1-Si2-C5-O6 -159°; Si2-C5-O6-H19 -175°; Si2-C5-C7-Si8 -66°", "delta_e_kcal_per_mol": 0.54}
{"conformer": "4", "shape": "C1-Si2-C5-O6 58°; Si2-C5-O6-H19 -69°; Si2-C5-C7-Si8 -84°", "delta_e_kcal_per_mol": 1.66}
{"conformer": "5", "shape": "C1-Si2-C5-O6 -77°; Si2-C5-O6-H19 61°; Si2-C5-C7-Si8 67°", "delta_e_kcal_per_mol": 2.46}

C[Si](C)(C)[C@H](O)Cc1ccc([N+](=O)[O-])cc1

{"conformer": "1", "shape": "C1-Si2-C5-O6 -177°; Si2-C5-O6-H27 174°; Si2-C5-C7-C8 -179°; C5-C7-C8-C9 -91°; C10-C11-N12-O13 -180°", "delta_e_kcal_per_mol": 0.00}
{"conformer": "2", "shape": "C1-Si2-C5-O6 -66°; Si2-C5-O6-H27 159°; Si2-C5-C7-C8 53°; C5-C7-C8-C9 -114°; C10-C11-N12-O13 -1°", "delta_e_kcal_per_mol": 1.20}
{"conformer": "3", "shape": "C1-Si2-C5-O6 -165°; Si2-C5-O6-H27 177°; Si2-C5-C7-C8 -63°; C5-C7-C8-C9 115°; C10-C11-N12-O13 -1°", "delta_e_kcal_per_mol": 1.34}
{"conformer": "4", "shape": "C1-Si2-C5-O6 -171°; Si2-C5-O6-H27 66°; Si2-C5-C7-C8 -172°; C5-C7-C8-C9 -82°; C10-C11-N12-O13 1°", "delta_e_kcal_per_mol": 1.45}

C[Si](C)(C)[C@H](O)Cc1cccs1

{"conformer": "1", "shape": "C1-Si2-C5-O6 -179°; Si2-C5-O6-H23 -177°; Si2-C5-C7-C8 178°; C5-C7-C8-C9 -94°", "delta_e_kcal_per_mol": 0.00}
{"conformer": "2", "shape": "C1-Si2-C5-O6 -179°; Si2-C5-O6-H23 178°; Si2-C5-C7-C8 -178°; C5-C7-C8-C9 92°", "delta_e_kcal_per_mol": 0.62}
{"conformer": "3", "shape": "C1-Si2-C5-O6 51°; Si2-C5-O6-H23 -57°; Si2-C5-C7-C8 58°; C5-C7-C8-C9 -109°", "delta_e_kcal_per_mol": 0.72}
{"conformer": "4", "shape": "C1-Si2-C5-O6 -164°; Si2-C5-O6-H23 56°; Si2-C5-C7-C8 -61°; C5-C7-C8-C9 117°", "delta_e_kcal_per_mol": 1.33}
{"conformer": "5", "shape": "C1-Si2-C5-O6 -67°; Si2-C5-O6-H23 46°; Si2-C5-C7-C8 53°; C5-C7-C8-C9 -116°", "delta_e_kcal_per_mol": 2.00}

C[Si](C)(C)[C@H](O)Cc1ccncc1

{"conformer": "1", "shape": "C1-Si2-C5-O6 -57°; Si2-C5-O6-H24 175°; Si2-C5-C7-C8 -179°; C5-C7-C8-C9 85°", "delta_e_kcal_per_mol": 0.00}
{"conformer": "2", "shape": "C1-Si2-C5-O6 -68°; Si2-C5-O6-H24 -57°; Si2-C5-C7-C8 61°; C5-C7-C8-C9 -104°", "delta_e_kcal_per_mol": 1.39}
{"conformer": "3", "shape": "C1-Si2-C5-O6 73°; Si2-C5-O6-H24 54°; Si2-C5-C7-C8 -62°; C5-C7-C8-C9 -64°", "delta_e_kcal_per_mol": 1.60}
{"conformer": "4", "shape": "C1-Si2-C5-O6 68°; Si2-C5-O6-H24 67°; Si2-C5-C7-C8 -167°; C5-C7-C8-C9 -80°", "delta_e_kcal_per_mol": 2.00}
{"conformer": "5", "shape": "C1-Si2-C5-O6 73°; Si2-C5-O6-H24 -63°; Si2-C5-C7-C8 -61°; C5-C7-C8-C9 -63°", "delta_e_kcal_per_mol": 2.33}